Reaction energies (calculated, gas phase, 298.15 K, from a machine-learned potential, ±3 kJ/mol)

| reaction | heat of reaction (kJ/mol) |
| --- | --- |
| OCOc1cccc(Cl)c1 + ClCl -> OCOc1cc(Cl)cc(Cl)c1 + Cl | -120 |
| OCOc1cccc(Cl)c1 + ClCl -> OC(Cl)Oc1cccc(Cl)c1 + Cl | -132 |
| OCOc1cccc(Cl)c1 + ClCl -> OCOc1cc(Cl)ccc1Cl + Cl | -114 |
| OCOc1cccc(Cl)c1 + O[N+](=O)[O-] -> O=[N+]([O-])c1ccc(OCO)cc1Cl + O | -100 |
| OCOc1cccc(Cl)c1 -> O=COc1cccc(Cl)c1 + [H][H] | 35 |
| OCOc1cccc(Cl)c1 + O[N+](=O)[O-] -> O=[N+]([O-])c1cc(Cl)cc(OCO)c1 + O | -121 |